# Computed conformers (gas phase, atoms numbered as in the SMILES, hydrogens last, ±0.4 kJ/mol)

## N#Cc1ccc(CO/C=C\[C@@H]2CO2)cc1

conformer: shape | relative energy (kJ/mol)
1: C5-C6-C7-O8 20°; C6-C7-O8-C9 72°; C7-O8-C9-C10 -159°; C9-C10-C11-C12 -154° | 0.0
2: C5-C6-C7-O8 20°; C6-C7-O8-C9 72°; C7-O8-C9-C10 -157°; C9-C10-C11-C12 -155° | 0.0
3: C5-C6-C7-O8 155°; C6-C7-O8-C9 -72°; C7-O8-C9-C10 161°; C9-C10-C11-C12 -151° | 1.7
4: C5-C6-C7-O8 155°; C6-C7-O8-C9 176°; C7-O8-C9-C10 -178°; C9-C10-C11-C12 -152° | 4.1
5: C5-C6-C7-O8 21°; C6-C7-O8-C9 79°; C7-O8-C9-C10 -5°; C9-C10-C11-C12 138° | 9.0

## NCSC(=O)CBr

1: H8-N1-C2-S3 -64°; N1-C2-S3-C4 68°; C2-S3-C4-O5 3°; S3-C4-C6-Br7 95° | 0.0
2: H8-N1-C2-S3 -57°; N1-C2-S3-C4 -70°; C2-S3-C4-O5 2°; S3-C4-C6-Br7 92° | 1.2
3: H8-N1-C2-S3 80°; N1-C2-S3-C4 -74°; C2-S3-C4-O5 4°; S3-C4-C6-Br7 94° | 11.9
4: H8-N1-C2-S3 -61°; N1-C2-S3-C4 177°; C2-S3-C4-O5 3°; S3-C4-C6-Br7 93° | 12.2
5: H8-N1-C2-S3 163°; N1-C2-S3-C4 73°; C2-S3-C4-O5 1°; S3-C4-C6-Br7 96° | 12.7

## N#CCC[C@@H](CCN)c1ccccc1

1: C2-C3-C4-C5 -57°; C3-C4-C5-C6 -177°; C4-C5-C6-C7 -57°; C5-C6-C7-N8 -53°; C6-C7-N8-H24 -63° | 0.0
2: C2-C3-C4-C5 -178°; C3-C4-C5-C6 178°; C4-C5-C6-C7 -61°; C5-C6-C7-N8 -55°; C6-C7-N8-H24 177° | 0.6
3: C2-C3-C4-C5 -178°; C3-C4-C5-C6 177°; C4-C5-C6-C7 -178°; C5-C6-C7-N8 61°; C6-C7-N8-H24 -65° | 1.0
4: C2-C3-C4-C5 -177°; C3-C4-C5-C6 177°; C4-C5-C6-C7 -174°; C5-C6-C7-N8 178°; C6-C7-N8-H24 -56° | 1.2
5: C2-C3-C4-C5 62°; C3-C4-C5-C6 65°; C4-C5-C6-C7 178°; C5-C6-C7-N8 60°; C6-C7-N8-H24 168° | 4.0

## O=C(O)[C@@H]1NC[C@H]1Cl

1: O1-C2-O3-H9 179°; O1-C2-C4-N5 -172°; hydrogen bond O3-H···N5 1.97 Å | 0.0
2: O1-C2-O3-H9 1°; O1-C2-C4-N5 17° | 2.6
3: O1-C2-O3-H9 0°; O1-C2-C4-N5 -65° | 8.8
4: O1-C2-O3-H9 0°; O1-C2-C4-N5 -152° | 10.6
5: O1-C2-O3-H9 179°; O1-C2-C4-N5 -23° | 23.0

## CC(C)c1cccc2ccc(C3CC3)cc12

1: C1-C2-C4-C5 -101°; C10-C11-C12-C13 33° | 0.0
2: C1-C2-C4-C5 -102°; C10-C11-C12-C13 142° | 1.2
3: C1-C2-C4-C5 -23°; C10-C11-C12-C13 -149° | 3.1
4: C1-C2-C4-C5 -23°; C10-C11-C12-C13 157° | 3.3
5: C1-C2-C4-C5 -115°; C10-C11-C12-C13 -145° | 9.1

## C=CN(CN)C(=O)n1nc(N(C)C)nc1O

1: C1-C2-N3-C4 1°; C2-N3-C4-N5 81°; N3-C4-N5-H22 -56°; C2-N3-C6-O7 -155°; N3-C6-N8-N9 14°; hydrogen bond O16-H···O7 1.70 Å | 0.0
2: C1-C2-N3-C4 12°; C2-N3-C4-N5 -83°; N3-C4-N5-H22 159°; C2-N3-C6-O7 -14°; N3-C6-N8-N9 -15°; hydrogen bond O16-H···O7 1.71 Å | 2.7
3: C1-C2-N3-C4 176°; C2-N3-C4-N5 85°; N3-C4-N5-H22 -58°; C2-N3-C6-O7 14°; N3-C6-N8-N9 18°; hydrogen bond N5-H···N9 2.26 Å; hydrogen bond O16-H···O7 1.72 Å | 6.2
4: C1-C2-N3-C4 -8°; C2-N3-C4-N5 84°; N3-C4-N5-H22 80°; C2-N3-C6-O7 -158°; N3-C6-N8-N9 10°; hydrogen bond O16-H···O7 1.69 Å | 9.4
5: C1-C2-N3-C4 -165°; C2-N3-C4-N5 -76°; N3-C4-N5-H22 -81°; C2-N3-C6-O7 -18°; N3-C6-N8-N9 -20°; hydrogen bond O16-H···O7 1.72 Å | 11.7